## Enthalpies of homolysis of NC=CCS (calculated, isolated molecules, 298.15 K, from a machine-learned potential, ±0.4 kcal/mol)

| bond | radicals formed | enthalpy of homolysis (kcal/mol) |
| --- | --- | --- |
| C-S | [CH2]C=CN + [SH] (sulfanyl radical) | 58.2 |
| C-H | NC=C[CH]S + [H] (hydrogen atom) | 82.2 |
| S-H | NC=CC[S] + [H] (hydrogen atom) | 85.9 |
| N-H | [NH]C=CCS + [H] (hydrogen atom) | 87.8 |
| C-C | [CH]=CN + [CH2]S | 96.8 |
| C-N | [NH2] (amino radical) + [CH]=CCS | 102.9 |
| C-H | N[C]=CCS + [H] (hydrogen atom) | 107.4 |
| C-H | NC=[C]CS + [H] (hydrogen atom) | 110.8 |